# Vibrations, computed (gas phase, harmonic)

## C/C(=C\C=O)c1ccc(C#N)cc1, C11H9NO

Vibrational wavenumbers, cm⁻¹: 42, 63, 85, 122, 156, 160, 181, 252, 287, 305, 359, 408, 431, 496, 527, 536, 557, 578, 656, 723, 742, 817, 848, 855, 902, 963, 979, 994, 1005, 1037, 1058, 1082, 1138, 1165, 1203, 1228, 1276, 1303, 1337, 1356, 1413, 1436, 1443, 1494, 1497, 1547, 1601, 1657, 1672, 1730, 2281, 2977, 3049, 3109, 3169, 3181, 3200, 3202, 3214, 3217
Zero-point energy: 4.606 eV
Entropy at 298.15 K (vibrations below 60 cm^-1 counted as 60): 455.8 J/(mol K)
Rotational constants (GHz): 2.459, 0.338, 0.303

## CC(=O)O[C@@H](O)/C=C/CO, C6H10O4

Vibrational wavenumbers, cm⁻¹: 52, 59, 73, 90, 124, 193, 211, 223, 278, 312, 341, 410, 530, 556, 584, 616, 690, 729, 794, 908, 950, 962, 990, 1010, 1016, 1040, 1076, 1133, 1196, 1214, 1243, 1297, 1313, 1323, 1386, 1394, 1419, 1421, 1478, 1482, 1487, 1501, 1741, 1776, 3011, 3049, 3068, 3081, 3144, 3181, 3184, 3191, 3785, 3834
Zero-point energy: 4.411 eV
Entropy at 298.15 K (vibrations below 60 cm^-1 counted as 60): 443.5 J/(mol K)
Rotational constants (GHz): 3.201, 0.561, 0.498

## CC(=O)O[C@@H](O)/C=C\CO, C6H10O4

Vibrational wavenumbers, cm⁻¹: 35, 58, 91, 106, 134, 151, 228, 244, 334, 397, 429, 472, 512, 585, 596, 615, 686, 715, 758, 915, 956, 970, 994, 1012, 1037, 1070, 1075, 1088, 1152, 1217, 1267, 1269, 1296, 1366, 1389, 1411, 1425, 1444, 1478, 1481, 1487, 1522, 1708, 1782, 3021, 3055, 3068, 3113, 3144, 3175, 3185, 3202, 3754, 3787
Zero-point energy: 4.430 eV
Entropy at 298.15 K (vibrations below 60 cm^-1 counted as 60): 433.8 J/(mol K)
Rotational constants (GHz): 3.500, 0.642, 0.577

## CS(=O)(=O)CC#CCC#N, C6H7NO2S

Vibrational wavenumbers, cm⁻¹: 8, 42, 66, 106, 189, 220, 244, 280, 289, 341, 354, 366, 396, 466, 517, 577, 698, 781, 804, 898, 935, 937, 973, 988, 1162, 1177, 1202, 1250, 1283, 1351, 1354, 1390, 1444, 1461, 1463, 1466, 2307, 2335, 3064, 3065, 3067, 3107, 3126, 3171, 3180
Zero-point energy: 3.341 eV
Entropy at 298.15 K (vibrations below 60 cm^-1 counted as 60): 439.9 J/(mol K)
Rotational constants (GHz): 2.625, 0.508, 0.475

## Cc1scc2c1CS2, C6H6S2

Vibrational wavenumbers, cm⁻¹: 71, 150, 216, 221, 258, 392, 457, 479, 533, 617, 633, 712, 734, 789, 839, 898, 902, 1057, 1082, 1083, 1148, 1182, 1227, 1382, 1419, 1470, 1489, 1501, 1538, 1635, 3043, 3085, 3112, 3128, 3149, 3262
Zero-point energy: 2.783 eV
Entropy at 298.15 K (vibrations below 60 cm^-1 counted as 60): 367.4 J/(mol K)
Rotational constants (GHz): 2.823, 1.215, 0.859

## NC[C@@H](Cl)c1ccc(N)cc1, C8H11ClN2

Vibrational wavenumbers, cm⁻¹: 33, 66, 132, 165, 186, 211, 287, 296, 345, 374, 395, 414, 445, 530, 540, 618, 648, 719, 745, 794, 829, 837, 854, 862, 928, 954, 974, 1032, 1054, 1090, 1113, 1145, 1165, 1199, 1227, 1246, 1310, 1323, 1356, 1370, 1380, 1394, 1474, 1497, 1561, 1634, 1658, 1666, 1675, 3062, 3086, 3116, 3169, 3173, 3185, 3190, 3500, 3570, 3587, 3673
Zero-point energy: 4.963 eV
Entropy at 298.15 K (vibrations below 60 cm^-1 counted as 60): 431.0 J/(mol K)
Rotational constants (GHz): 1.686, 0.545, 0.487